Distorted molecules: calculated positions (Å), displacements from the relaxed shape (Å), forces (kJ/mol/Å, ±0.9) and work on the way back, half of force times distance (kJ/mol); atoms in the order of the SMILES, hydrogens last

**CCC(=O)C[C@@H](O)C(N)=O**

{"atoms": ["C", "C", "C", "O", "C", "C", "O", "C", "N", "O", "H", "H", "H", "H", "H", "H", "H", "H", "H", "H", "H"],
 "positions": [[0.081, -2.252, -2.152], [0.922, -1.413, -1.211], [0.265, -0.126, -0.801], [-0.873, 0.158, -1.133], [0.922, 0.934, -0.054], [0.187, 1.581, 1.032], [-0.714, 2.46, 0.388], [-0.528, 0.581, 1.947], [-1.728, 1.001, 2.395], [-0.011, -0.478, 2.257], [-0.867, -2.515, -1.688], [0.603, -3.17, -2.417], [-0.142, -1.706, -3.066], [1.144, -1.945, -0.281], [1.894, -1.161, -1.643], [1.567, 1.54, -0.607], [1.842, 0.274, 0.595], [0.812, 2.199, 1.678], [-1.123, 1.932, -0.312], [-2.273, 0.384, 2.967], [-2.132, 1.829, 1.997]],
 "displacements": [[0.0, 0.0, 0.0], [0.0, 0.0, 0.0], [0.0, 0.0, 0.0], [0.0, 0.0, 0.0], [-0.153, 0.11, -0.109], [0.0, 0.0, 0.0], [0.0, 0.0, 0.0], [0.0, 0.0, 0.0], [0.0, 0.0, 0.0], [0.0, 0.0, 0.0], [0.0, 0.0, 0.0], [0.0, 0.0, 0.0], [0.0, 0.0, 0.0], [0.0, 0.0, 0.0], [0.0, 0.0, 0.0], [0.0, 0.0, 0.0], [0.0, 0.0, 0.0], [0.0, 0.0, 0.0], [0.0, 0.0, 0.0], [0.0, 0.0, 0.0], [0.0, 0.0, 0.0]],
 "forces": [[-7.6, 4.3, 0.6], [21.4, 13.8, 27.7], [-126.5, 42.5, -104.5], [-97.3, -66.6, -43.8], [562.9, -421.6, 396.7], [-129.7, 86.5, -27.7], [-85.2, 74.4, 39.4], [8.5, -18.4, -2.5], [2.9, 8.2, -4.9], [-1.6, -0.3, 0.1], [1.1, 0.4, -0.8], [1.9, 2.3, 2.8], [-0.3, 0.4, -0.9], [1.7, -2.3, -0.9], [-1.0, -0.1, 1.5], [44.7, 127.4, -112.4], [-211.9, 159.9, -157.0], [17.6, -8.7, -16.2], [-2.4, 0.7, 1.4], [0.5, -1.5, 1.2], [0.4, -1.2, 0.0]],
 "work": [[0.0], [0.0], [0.0], [0.0], [87.9], [0.0], [0.0], [0.0], [0.0], [0.0], [0.0], [0.0], [0.0], [0.0], [0.0], [0.0], [0.0], [0.0], [0.0], [0.0], [0.0]]}

Sum of the work: 87.9 kJ/mol. Energy above the relaxed shape: 101.3 kJ/mol

**C[Si](C)(C)/C=C/OP(=O)(O)O**

{"atoms": ["C", "Si", "C", "C", "C", "C", "O", "P", "O", "O", "O", "H", "H", "H", "H", "H", "H", "H", "H", "H", "H", "H", "H", "H"],
 "positions": [[-1.561, -2.476, 0.802], [0.158, -1.475, 0.665], [0.167, -0.37, 2.285], [1.622, -2.578, 0.798], [0.025, -0.356, -0.684], [0.262, 0.932, -0.763], [0.199, 1.587, -1.742], [0.026, 3.261, -1.924], [0.615, 4.01, -0.682], [-1.544, 3.37, -1.93], [0.448, 3.635, -3.135], [-1.795, -3.239, 1.665], [-2.364, -1.866, 0.87], [-1.615, -3.316, 0.027], [-0.742, 0.359, 2.201], [1.069, 0.169, 2.313], [0.288, -1.074, 3.324], [2.513, -2.037, 0.766], [1.462, -3.342, 1.635], [1.388, -3.082, -0.226], [-0.004, -0.986, -1.696], [0.24, 1.444, 0.251], [-1.907, 4.114, -1.542], [1.382, 3.876, -3.383]],
 "displacements": [[-0.027, 0.041, -0.052], [0.125, 0.028, -0.14], [0.04, 0.019, -0.014], [0.113, 0.068, 0.036], [-0.001, 0.112, 0.057], [0.113, 0.077, -0.049], [0.026, -0.009, 0.149], [0.041, 0.098, -0.093], [0.012, 0.172, 0.017], [0.035, 0.055, 0.019], [-0.027, 0.032, 0.124], [-0.24, -0.077, -0.069], [0.053, 0.011, -0.012], [-0.001, -0.161, 0.054], [-0.021, 0.063, -0.145], [0.027, -0.037, 0.01], [0.169, -0.089, 0.111], [0.071, 0.043, 0.013], [-0.06, -0.039, 0.002], [-0.104, 0.193, -0.096], [0.073, -0.058, 0.023], [-0.03, -0.01, 0.07], [-0.024, -0.02, 0.006], [-0.028, 0.052, -0.122]],
 "forces": [[321.4, -457.4, 43.5], [-218.6, -7.5, 473.4], [-161.3, -196.4, 99.1], [-281.9, -245.2, -140.1], [63.5, -337.3, -380.0], [-82.0, -370.1, 1103.0], [-18.1, 838.5, -1094.4], [-384.0, -288.0, 2071.0], [-141.6, -243.0, -401.8], [97.5, -269.6, -184.1], [676.1, 398.7, -1524.6], [122.2, 163.6, -63.4], [-249.8, 200.6, -59.4], [-30.9, 163.5, 7.0], [150.7, -132.0, 84.4], [108.3, 108.6, -8.8], [-101.0, 188.7, -268.8], [149.6, 42.2, 9.2], [54.7, 115.5, -122.1], [118.0, 9.4, 145.5], [-17.7, 157.4, 156.9], [54.7, -9.8, -111.5], [-72.3, 212.3, 125.0], [-157.8, -42.5, 40.7]],
 "work": [[14.8], [46.9], [5.8], [26.8], [29.8], [45.9], [85.5], [118.3], [25.2], [7.5], [97.3], [18.8], [5.2], [13.0], [11.9], [0.6], [31.9], [-6.3], [4.0], [12.2], [3.4], [4.7], [0.9], [1.4]]}

Sum of the work: 605.2 kJ/mol. Energy above the relaxed shape: 546.2 kJ/mol

**NCC[C@@H](F)CO**

{"atoms": ["N", "C", "C", "C", "F", "C", "O", "H", "H", "H", "H", "H", "H", "H", "H", "H", "H"],
 "positions": [[1.713, -0.762, -0.222], [0.488, -0.857, -1.101], [-0.318, 0.445, -1.03], [-1.273, 0.604, 0.202], [-2.11, -0.481, 0.093], [-0.656, 0.696, 1.56], [0.07, -0.423, 1.963], [2.354, -0.016, -0.586], [2.222, -1.647, -0.24], [-0.066, -1.682, -0.731], [0.769, -1.039, -2.114], [0.325, 1.329, -1.046], [-0.937, 0.464, -1.928], [-1.9, 1.519, 0.025], [-0.038, 1.613, 1.544], [-1.449, 0.821, 2.213], [0.815, -0.51, 1.338]],
 "displacements": [[0.008, -0.021, 0.013], [-0.028, -0.02, -0.009], [0.003, 0.009, -0.006], [-0.013, 0.033, 0.037], [0.023, 0.034, -0.05], [-0.005, 0.005, 0.01], [-0.008, -0.001, -0.023], [0.024, 0.01, -0.001], [0.002, -0.037, 0.009], [0.016, -0.004, 0.015], [-0.01, -0.015, 0.021], [-0.007, 0.016, 0.007], [0.006, -0.017, -0.009], [-0.028, 0.054, 0.014], [0.011, 0.004, -0.015], [0.019, -0.007, -0.044], [-0.009, 0.03, -0.031]],
 "forces": [[24.2, 64.9, -83.3], [128.1, 130.7, 119.2], [-34.9, 7.4, 70.4], [34.2, 39.0, -218.4], [-66.2, -46.4, 47.9], [139.7, 11.8, -111.0], [10.8, -7.4, 4.7], [-78.4, -107.2, 40.2], [-12.7, 41.2, -5.6], [-68.1, -65.3, 22.3], [12.9, -16.7, -78.7], [18.5, -12.8, -18.6], [-10.9, 19.7, 12.7], [52.0, -60.6, 22.1], [-19.2, -14.9, 16.8], [-134.7, 31.1, 154.7], [4.5, -14.5, 4.4]],
 "work": [[1.1], [3.6], [0.2], [3.6], [2.7], [0.9], [0.1], [1.5], [0.8], [0.2], [0.8], [0.2], [0.3], [2.2], [0.3], [4.8], [0.3]]}

Sum of the work: 23.7 kJ/mol. Energy above the relaxed shape: 23.7 kJ/mol

**C(=C\c1ccccc1)/Oc1ccccc1**

{"atoms": ["C", "C", "C", "C", "C", "C", "C", "C", "O", "C", "C", "C", "C", "C", "C", "H", "H", "H", "H", "H", "H", "H", "H", "H", "H", "H", "H"],
 "positions": [[0.609, 0.299, 0.116], [0.314, 0.608, 1.325], [-0.938, 1.278, 1.726], [-1.322, 1.242, 3.112], [-2.488, 1.774, 3.542], [-3.291, 2.528, 2.619], [-2.927, 2.646, 1.303], [-1.717, 2.021, 0.849], [1.81, -0.257, -0.218], [1.831, -1.128, -1.252], [3.057, -1.256, -1.967], [3.135, -2.105, -3.008], [2.08, -2.909, -3.385], [0.838, -2.817, -2.727], [0.763, -1.922, -1.658], [-0.09, 0.43, -0.725], [1.054, 0.414, 2.099], [-0.686, 0.712, 3.803], [-2.777, 1.741, 4.542], [-4.224, 2.985, 2.974], [-3.503, 3.173, 0.604], [-1.411, 2.151, -0.127], [3.883, -0.658, -1.676], [4.114, -2.239, -3.516], [2.169, -3.621, -4.199], [0.037, -3.375, -2.978], [-0.158, -1.834, -1.105]],
 "displacements": [[0.012, 0.0, 0.028], [-0.007, -0.039, -0.02], [-0.023, -0.037, -0.036], [-0.004, 0.015, 0.015], [0.012, -0.043, 0.012], [0.011, 0.016, -0.013], [-0.023, 0.023, 0.0], [0.003, -0.017, -0.024], [0.001, -0.018, 0.022], [-0.004, -0.003, 0.036], [0.01, -0.004, -0.007], [-0.017, 0.044, 0.005], [0.025, 0.005, 0.014], [-0.016, -0.033, -0.011], [0.027, -0.027, -0.007], [-0.008, -0.023, 0.018], [0.012, 0.017, -0.015], [0.014, 0.03, 0.004], [0.016, 0.008, -0.024], [-0.005, 0.012, 0.009], [0.008, -0.005, 0.002], [-0.002, -0.013, 0.028], [0.001, -0.018, -0.026], [0.021, 0.008, 0.019], [0.029, -0.011, 0.023], [0.037, 0.008, 0.024], [0.033, -0.014, -0.006]],
 "forces": [[-9.4, -97.1, -333.5], [-62.6, 108.8, 310.4], [5.2, 34.7, 97.8], [99.2, -88.9, -130.4], [-96.8, 167.6, -200.1], [-33.4, -49.5, 112.1], [200.2, -130.0, 13.8], [-144.8, 9.2, 228.3], [15.6, 26.2, 30.7], [106.0, -82.2, -158.0], [-150.9, 108.2, 171.6], [157.7, -129.3, -135.9], [-163.7, -71.7, -34.8], [379.9, 214.8, 80.5], [-61.1, 35.5, 56.0], [39.3, -3.5, 33.6], [-21.2, -6.3, -4.0], [11.5, -9.5, 6.5], [-36.5, -16.8, 140.2], [45.2, -18.8, -14.3], [-71.6, 70.5, -67.7], [48.7, 21.9, -188.7], [55.8, 41.7, 24.6], [-81.0, 21.9, 28.5], [16.7, 17.3, 6.6], [-227.7, -168.5, -80.6], [-20.4, -5.9, 6.8]],
 "work": [[4.7], [5.0], [2.5], [1.8], [5.4], [1.3], [3.8], [3.0], [-0.1], [2.9], [1.6], [4.5], [2.5], [7.0], [1.5], [-0.2], [0.2], [0.0], [2.0], [0.3], [0.5], [2.8], [0.7], [0.5], [-0.2], [5.9], [0.3]]}

Sum of the work: 60.3 kJ/mol. Energy above the relaxed shape: 59.0 kJ/mol

**Nc1ccc(-c2ccco2)s1**

{"atoms": ["N", "C", "C", "C", "C", "C", "C", "C", "C", "O", "S", "H", "H", "H", "H", "H", "H", "H"],
 "positions": [[0.122, -3.876, 0.151], [0.34, -2.613, 0.004], [1.377, -2.085, -0.647], [1.178, -0.639, -0.581], [0.085, -0.12, 0.023], [-0.272, 1.287, 0.051], [-1.433, 1.753, 0.854], [-1.152, 3.218, 0.799], [-0.255, 3.415, -0.083], [0.392, 2.325, -0.368], [-0.788, -1.325, 0.621], [0.717, -4.513, -0.426], [-0.769, -4.251, 0.111], [2.225, -2.488, -1.068], [1.961, 0.211, -1.117], [-2.215, 1.33, 1.256], [-1.872, 4.058, 1.035], [0.43, 4.182, -0.231]],
 "displacements": [[0.001, 0.053, -0.044], [0.025, -0.045, 0.053], [0.016, -0.132, 0.029], [-0.076, -0.105, 0.067], [-0.045, -0.03, 0.033], [0.045, 0.021, -0.131], [-0.025, -0.063, 0.066], [0.127, -0.014, 0.162], [-0.129, -0.02, -0.04], [-0.085, 0.078, -0.037], [0.016, 0.093, 0.026], [-0.02, -0.01, -0.066], [0.065, -0.021, 0.037], [0.055, 0.005, 0.074], [-0.009, 0.072, -0.023], [-0.014, 0.053, -0.021], [0.082, 0.066, 0.047], [0.043, -0.131, 0.155]],
 "forces": [[115.9, -543.2, 12.5], [-78.1, 361.3, -29.6], [-124.4, 451.2, 93.5], [422.1, 261.9, -279.4], [302.5, 267.2, -240.3], [-516.3, -141.7, 419.5], [737.0, 394.8, -405.2], [-704.2, -57.5, 238.9], [373.4, 212.4, -78.6], [248.2, -308.3, -241.8], [-214.9, -427.8, 154.3], [-48.9, 113.7, 88.1], [-199.7, -29.2, 24.2], [132.5, -116.7, -77.5], [-209.8, -266.6, 147.1], [-345.1, -244.2, 198.5], [96.6, -124.3, 34.0], [13.2, 197.2, -58.3]],
 "work": [[14.6], [9.9], [29.4], [39.1], [14.8], [40.6], [35.0], [25.0], [24.6], [18.1], [19.6], [3.0], [5.7], [-0.5], [10.3], [6.1], [-0.7], [17.2]]}

Sum of the work: 312.0 kJ/mol. Energy above the relaxed shape: 324.4 kJ/mol